## Calculated geometry and vibrations of CC(=O)[C@@H]1CCC[C@@H]1OP(=O)(O)O, C7H13O5P (isolated molecules, Å, at the energy minimum)

26
C7H13O5P
C -2.260 0.517 -2.123
C -1.637 0.552 -0.757
O -2.322 0.423 0.241
C -0.146 0.778 -0.703
C 0.685 -0.111 -1.651
C 2.108 -0.117 -1.042
C 2.000 0.629 0.302
C 0.524 0.567 0.646
O 0.206 -0.771 1.075
P -0.171 -0.979 2.603
O 0.854 -0.625 3.573
O -0.552 -2.513 2.591
O -1.522 -0.210 2.770
H -1.952 -0.397 -2.632
H -1.907 1.354 -2.725
H -3.341 0.539 -2.037
H 0.008 1.826 -0.985
H 0.667 0.258 -2.675
H 0.273 -1.120 -1.654
H 2.827 0.362 -1.702
H 2.441 -1.140 -0.887
H 2.604 0.197 1.096
H 2.286 1.676 0.189
H 0.219 1.288 1.404
H 0.040 -3.000 3.170
H -1.932 0.016 1.912

Harmonic vibrations (cm^-1): 34, 68, 74, 99, 114, 129, 166, 184, 200, 204, 298, 313, 366, 378, 416, 463, 491, 512, 547, 609, 662, 675, 688, 784, 816, 862, 905, 908, 928, 957, 966, 986, 999, 1025, 1038, 1057, 1064, 1080, 1150, 1178, 1190, 1220, 1227, 1257, 1284, 1306, 1324, 1342, 1346, 1350, 1385, 1411, 1417, 1470, 1484, 1489, 1497, 1520, 1753, 3016, 3048, 3058, 3066, 3080, 3095, 3110, 3118, 3126, 3138, 3168, 3522, 3863
Zero-point energy: 551 kJ/mol
Entropy at 298.15 K (vibrations below 60 cm^-1 counted as 60): 489.2 J/(mol K)
Rotational constants (GHz): 1.047, 0.579, 0.437